# Geometry (computed, isolated molecules, Å, at the energy minimum)

52
C19H28N2O2S
C -1.38 -2.55 -1.11
H -2.83 2.64 -0.86
C 2.33 3.98 3.72
H -1.38 3.19 -2.79
H -0.07 2.77 1.34
H -0.43 -4.29 1.59
H -2.58 1.88 -2.70
C 1.72 1.07 -1.04
H 3.25 0.79 1.09
H 1.69 3.59 4.51
C 0.81 1.62 -2.11
H -2.14 -5.17 -1.68
C 2.25 1.09 1.41
N -0.86 2.16 -0.42
C 2.44 1.90 2.68
H 0.65 -5.09 -0.46
H -0.90 -2.12 0.82
C -2.16 2.48 -0.03
H 1.51 0.00 -0.92
C 0.05 1.92 0.67
C -1.07 -4.95 -1.74
H 1.91 2.83 0.16
C -2.61 2.64 1.22
C -1.52 2.11 -2.80
C -0.99 0.03 -1.60
H -2.02 2.47 2.10
H 1.55 -0.93 0.99
H 1.00 2.69 -2.26
C -1.20 -1.15 -1.45
H 0.96 1.11 -3.06
H -0.65 -6.20 -0.02
C -0.93 -4.16 0.63
H -1.19 1.73 -3.77
H 3.36 3.96 4.05
H -1.42 -3.31 -3.12
H -2.46 -2.74 -0.97
H -0.66 -5.63 -2.48
C 1.42 -0.15 1.73
H -3.64 2.96 1.35
H 2.03 4.99 3.45
C -0.43 -5.19 -0.38
H -2.01 -4.32 0.79
O 2.83 1.43 3.72
O 2.16 3.20 2.53
C 1.53 1.81 0.27
H 2.77 1.16 -1.35
H 1.67 -0.54 2.72
N -0.65 -2.82 0.13
C -0.88 -3.51 -2.19
H 0.17 -3.29 -2.36
C -0.67 1.47 -1.71
S -0.31 0.42 1.75

Structure: C=CN1[C@H]2SC[C@H](C(=O)OC)[C@H]2CC[C@@]1(C)C#C[C@H]1CCCCN1